Torsional profiles (computed, isolated molecules, the rest relaxed at each angle, atoms numbered as in the SMILES, hydrogens last, from a machine-learned potential, ±0.1 kcal/mol):

c1c[nH]c([C@@H]2CO2)c1:

N3-C4-C5-C6 angle (degrees): relative energy (kcal/mol)
0: 2.2
30: 0.5
60: 0.1
90: 1.3
120: 2.1
150: 1.9
180: 2.2
210: 2.5
240: 2.5
270: 3.3
300: 3.9
330: 3.3

O=C1C=CC(=O)C(O)=C1:

C5-C7-O8-H12 angle (degrees): relative energy (kcal/mol)
0: 0.0
30: 2.4
60: 7.4
90: 11.0
120: 10.7
150: 7.8
180: 6.3
210: 7.8
240: 10.7
270: 11.0
300: 7.4
330: 2.4

C[S@@](=O)C1=CCC[C@@H]1F:

C1-S2-C4-C5 angle (degrees): relative energy (kcal/mol)
0: 5.1
30: 4.7
60: 3.4
90: 0.8
120: 0.0
150: 1.2
180: 3.5
210: 2.1
240: 0.7
270: 2.1
300: 4.8
330: 5.7

CS(=O)(=O)CC=N:

C1-S2-C5-C6 angle (degrees): relative energy (kcal/mol)
0: 3.8
30: 2.0
60: 0.0
90: 1.4
120: 3.8
150: 2.4
180: 1.6
210: 2.4
240: 3.8
270: 1.4
300: 0.0
330: 2.0

CN(C)[C@@H]1COC(=O)C1:

C1-N2-C4-C5 angle (degrees): relative energy (kcal/mol)
0: 6.7
30: 4.3
60: 2.9
90: 5.0
120: 8.9
150: 6.5
180: 2.8
210: 2.3
240: 5.1
270: 2.7
300: 0.0
330: 3.2

C[SiH2]c1ccc(C#N)cc1:

C1-Si2-C3-C4 angle (degrees): relative energy (kcal/mol)
0: 0.1
30: 0.1
60: 0.0
90: 0.0
120: 0.0
150: 0.1
180: 0.1
210: 0.1
240: 0.0
270: 0.0
300: 0.0
330: 0.1